Computed conformers (isolated molecules, atoms numbered as in the SMILES, hydrogens last, from a machine-learned potential, ±0.1 kcal/mol)

**C#C[C@H](Cc1ncn[nH]1)[C@H]([C@H]1C[C@H]1/C=N\O)[Si](C)(C)C**

conformer	shape	energy above the lowest (kcal/mol)
1	C2-C3-C4-C5 174°; C3-C4-C5-N6 -35°; C2-C3-C10-C11 60°; C3-C10-C11-C12 79°; C12-C13-C14-N15 -156°	0.00
2	C2-C3-C4-C5 -67°; C3-C4-C5-N6 -104°; C2-C3-C10-C11 7°; C3-C10-C11-C12 75°; C12-C13-C14-N15 -158°	0.15
3	C2-C3-C4-C5 -70°; C3-C4-C5-N6 -118°; C2-C3-C10-C11 -42°; C3-C10-C11-C12 78°; C12-C13-C14-N15 -153°	1.20
4	C2-C3-C4-C5 71°; C3-C4-C5-N6 121°; C2-C3-C10-C11 -47°; C3-C10-C11-C12 83°; C12-C13-C14-N15 -156°	1.24
5	C2-C3-C4-C5 167°; C3-C4-C5-N6 124°; C2-C3-C10-C11 -161°; C3-C10-C11-C12 65°; C12-C13-C14-N15 -161°	2.34

**C#C[C@H](Cc1ncn[nH]1)[C@H]([C@@H]1C[C@@H]1/C=N/O)[Si](C)(C)C**

conformer	shape	energy above the lowest (kcal/mol)
1	C2-C3-C4-C5 165°; C3-C4-C5-N6 -61°; C2-C3-C10-C11 36°; C3-C10-C11-C12 160°; C12-C13-C14-N15 -2°; hydrogen bond N9-H···O16 1.94 Å	0.00
2	C2-C3-C4-C5 163°; C3-C4-C5-N6 -60°; C2-C3-C10-C11 39°; C3-C10-C11-C12 161°; C12-C13-C14-N15 -2°; hydrogen bond N9-H···O16 1.95 Å	0.08
3	C2-C3-C4-C5 -73°; C3-C4-C5-N6 -133°; C2-C3-C10-C11 -46°; C3-C10-C11-C12 155°; C12-C13-C14-N15 -20°; hydrogen bond O16-H···N8 2.26 Å	0.42
4	C2-C3-C4-C5 -56°; C3-C4-C5-N6 -142°; C2-C3-C10-C11 70°; C3-C10-C11-C12 165°; C12-C13-C14-N15 -5°	1.94